# Conformers (calculated, gas phase, atoms numbered as in the SMILES, hydrogens last, ±0.1 kcal/mol)

## O=C(Cc1nnsn1)c1nnns1

{"conformer": "1", "shape": "O1-C2-C3-C4 -1°; C2-C3-C4-N5 -86°; O1-C2-C9-N10 -179°", "delta_e_kcal_per_mol": 0.00}
{"conformer": "2", "shape": "O1-C2-C3-C4 -123°; C2-C3-C4-N5 27°; O1-C2-C9-N10 -171°", "delta_e_kcal_per_mol": 0.20}
{"conformer": "3", "shape": "O1-C2-C3-C4 -116°; C2-C3-C4-N5 -160°; O1-C2-C9-N10 -173°", "delta_e_kcal_per_mol": 0.29}

## O=C(Cc1occ2ccccc12)c1cncc2ccccc12

{"conformer": "1", "shape": "O1-C2-C3-C4 -119°; C2-C3-C4-O5 -119°; O1-C2-C13-C14 -156°", "delta_e_kcal_per_mol": 0.00}
{"conformer": "2", "shape": "O1-C2-C3-C4 -121°; C2-C3-C4-O5 -122°; O1-C2-C13-C14 -155°", "delta_e_kcal_per_mol": 0.01}
{"conformer": "3", "shape": "O1-C2-C3-C4 -120°; C2-C3-C4-O5 -123°; O1-C2-C13-C14 -157°", "delta_e_kcal_per_mol": 0.02}
{"conformer": "4", "shape": "O1-C2-C3-C4 -124°; C2-C3-C4-O5 -131°; O1-C2-C13-C14 -156°", "delta_e_kcal_per_mol": 0.07}
{"conformer": "5", "shape": "O1-C2-C3-C4 110°; C2-C3-C4-O5 -76°; O1-C2-C13-C14 140°", "delta_e_kcal_per_mol": 0.68}

## O=C(Cc1occc1Br)[C@H]1CC[C@H]2[C@@H](C1)SN[C@H]2CCO

{"conformer": "1", "shape": "O1-C2-C3-C4 -38°; C2-C3-C4-O5 110°; O1-C2-C10-C11 -116°; N17-C18-C19-C20 -64°; C18-C19-C20-O21 68°; C2 on C10 equatorial; C18 on C13 equatorial; S16 on C14 axial", "delta_e_kcal_per_mol": 0.00}
{"conformer": "2", "shape": "O1-C2-C3-C4 133°; C2-C3-C4-O5 -78°; O1-C2-C10-C11 -85°; N17-C18-C19-C20 -57°; C18-C19-C20-O21 75°; C2 on C10 equatorial; C18 on C13 equatorial; S16 on C14 axial", "delta_e_kcal_per_mol": 0.49}
{"conformer": "3", "shape": "O1-C2-C3-C4 9°; C2-C3-C4-O5 80°; O1-C2-C10-C11 -88°; N17-C18-C19-C20 -47°; C18-C19-C20-O21 -47°; C2 on C10 equatorial; C18 on C13 equatorial; S16 on C14 axial", "delta_e_kcal_per_mol": 1.12}
{"conformer": "4", "shape": "O1-C2-C3-C4 -12°; C2-C3-C4-O5 87°; O1-C2-C10-C11 -27°; N17-C18-C19-C20 -180°; C18-C19-C20-O21 57°; C2 on C10 equatorial; C18 on C13 equatorial; S16 on C14 axial", "delta_e_kcal_per_mol": 1.76}
{"conformer": "5", "shape": "O1-C2-C3-C4 11°; C2-C3-C4-O5 75°; O1-C2-C10-C11 -92°; N17-C18-C19-C20 -169°; C18-C19-C20-O21 -70°; C2 on C10 equatorial; C18 on C13 equatorial; S16 on C14 axial", "delta_e_kcal_per_mol": 1.83}